**Electron affinities of radicals (calculated, isolated molecules, 298.15 K, machine-learned potential, ±0.6 kcal/mol)**

radical: anion | electron affinity (kcal/mol)
- [CH2]C(=O)NCC(=O)c1cccc(Br)c1: [CH2-]C(=O)NCC(=O)c1cccc(Br)c1 | 47.5
- CC(=O)N[CH]C(=O)c1cccc(Br)c1: CC(=O)N[CH-]C(=O)c1cccc(Br)c1 | 52.3
- CC(=O)[N]CC(=O)c1cccc(Br)c1: CC(=O)[N-]CC(=O)c1cccc(Br)c1 | 77.2